Computed geometry and vibrations of C#Cc1c[nH]c(CN)n1, C6H7N3 (isolated molecules, Å, at the energy minimum):

16
C#Cc1c[nH]c(CN)n1
H 1.9782 1.1462 -1.4675
C -0.5717 -0.0836 0.0805
C 2.6195 0.5717 1.3662
C 3.6232 0.7030 2.0231
N 0.2681 -0.0988 1.0862
H 4.5011 0.8146 2.6086
H -2.1149 -1.2678 0.8802
H -2.6151 0.3504 0.4126
C 1.2924 0.7413 -0.7475
C -2.0037 -0.5011 0.1116
N -0.0027 0.4139 -1.0483
H -2.0825 -1.8318 -1.4407
H -3.4348 -0.9488 -1.2798
H -0.4755 0.4720 -1.9331
C 1.4455 0.4228 0.5785
N -2.4270 -0.9042 -1.2306

Frequencies (harmonic, cm-1): 65, 126, 149, 208, 265, 296, 418, 452, 541, 592, 601, 625, 670, 682, 700, 727, 774, 874, 984, 1002, 1007, 1080, 1104, 1180, 1233, 1287, 1310, 1370, 1417, 1475, 1512, 1566, 1593, 1665, 2178, 3042, 3083, 3288, 3466, 3512, 3601, 3656
Zero-point energy: 331.2 kJ/mol
Entropy at 298.15 K (vibrations below 60 cm^-1 counted as 60): 376.5 J/(mol K)
Rotational constants (GHz): 6.202, 0.880, 0.785